## Heats of reaction, calculated (gas phase, 298.15 K, from a machine-learned potential, ±0.7 kcal/mol)

{"reaction": "CC(C)C(Cl)CC#N -> CC(C)=CCC#N + hydrogen chloride, Cl", "reaction_enthalpy_kcal_per_mol": 14.1, "gibbs_energy_of_reaction_kcal_per_mol": 2.6}
{"reaction": "CC(C)C(Cl)CC#N + water, O -> CC(C)C(O)CC#N + hydrogen chloride, Cl", "reaction_enthalpy_kcal_per_mol": 3.8, "gibbs_energy_of_reaction_kcal_per_mol": 4.3}
{"reaction": "CC(C)C(Cl)CC#N -> CC(C)C=CC#N + hydrogen chloride, Cl", "reaction_enthalpy_kcal_per_mol": 13.3, "gibbs_energy_of_reaction_kcal_per_mol": 2.3}
{"reaction": "CC(C)C(Cl)CC#N + water, O -> CC(C)C(Cl)CC(N)=O", "reaction_enthalpy_kcal_per_mol": -18.0, "gibbs_energy_of_reaction_kcal_per_mol": -6.8}
{"reaction": "NC(=O)C1CCC=C1CC(=O)O + methane, C -> CC1CCC=C1CC(=O)O + formamide, NC=O", "reaction_enthalpy_kcal_per_mol": 10.9, "gibbs_energy_of_reaction_kcal_per_mol": 7.8}
{"reaction": "NC(=O)C1CCC=C1CC(=O)O + hydrogen chloride, Cl -> NC(=O)C1CCCC1(Cl)CC(=O)O", "reaction_enthalpy_kcal_per_mol": -13.8, "gibbs_energy_of_reaction_kcal_per_mol": -2.2}
{"reaction": "NC(=O)C1CCC=C1CC(=O)O -> CC1=CCCC1C(N)=O + carbon dioxide, O=C=O", "reaction_enthalpy_kcal_per_mol": -5.4, "gibbs_energy_of_reaction_kcal_per_mol": -16.9}
{"reaction": "NC(=O)C1CCC=C1CC(=O)O + methane, C -> acetic acid, CC(=O)O + CC1=CCCC1C(N)=O", "reaction_enthalpy_kcal_per_mol": 3.7, "gibbs_energy_of_reaction_kcal_per_mol": 0.1}
{"reaction": "O=C1CC(=O)N(c2ccc(F)cc2)C(=O)N1 + chlorine, ClCl -> O=C1CC(=O)N(c2ccc(F)cc2Cl)C(=O)N1 + hydrogen chloride, Cl", "reaction_enthalpy_kcal_per_mol": -28.5, "gibbs_energy_of_reaction_kcal_per_mol": -27.7}
{"reaction": "O=C1CC(=O)N(c2ccc(F)cc2)C(=O)N1 + nitric acid, O[N+](=O)[O-] -> O=C1CC(=O)N(c2ccc(F)c([N+](=O)[O-])c2)C(=O)N1 + water, O", "reaction_enthalpy_kcal_per_mol": -22.0, "gibbs_energy_of_reaction_kcal_per_mol": -20.3}
{"reaction": "O=C1CC(=O)N(c2ccc(F)cc2)C(=O)N1 + chlorine, ClCl -> O=C1CC(=O)N(c2ccc(F)c(Cl)c2)C(=O)N1 + hydrogen chloride, Cl", "reaction_enthalpy_kcal_per_mol": -26.0, "gibbs_energy_of_reaction_kcal_per_mol": -25.2}
{"reaction": "O=C1CC(=O)N(c2ccc(F)cc2)C(=O)N1 + chlorine, ClCl -> O=C1NC(=O)N(c2ccc(F)cc2)C(=O)C1Cl + hydrogen chloride, Cl", "reaction_enthalpy_kcal_per_mol": -21.1, "gibbs_energy_of_reaction_kcal_per_mol": -20.0}
{"reaction": "CN(C)c1cc(O)ccn1 + chlorine, ClCl -> CN(C)c1nccc(O)c1Cl + hydrogen chloride, Cl", "reaction_enthalpy_kcal_per_mol": -26.5, "gibbs_energy_of_reaction_kcal_per_mol": -25.1}
{"reaction": "CN(C)c1cc(O)ccn1 + nitric acid, O[N+](=O)[O-] -> CN(C)c1cc(O)c([N+](=O)[O-])cn1 + water, O", "reaction_enthalpy_kcal_per_mol": -35.5, "gibbs_energy_of_reaction_kcal_per_mol": -34.0}
{"reaction": "CN(C)c1cc(O)ccn1 + chlorine, ClCl -> CN(CCl)c1cc(O)ccn1 + hydrogen chloride, Cl", "reaction_enthalpy_kcal_per_mol": -33.2, "gibbs_energy_of_reaction_kcal_per_mol": -32.0}
{"reaction": "CN(C)c1cc(O)ccn1 + chlorine, ClCl -> CN(C)c1cc(O)cc(Cl)n1 + hydrogen chloride, Cl", "reaction_enthalpy_kcal_per_mol": -31.6, "gibbs_energy_of_reaction_kcal_per_mol": -31.2}
{"reaction": "NC(=O)CNC(=O)OCCO + water, O -> NCC(N)=O + O=C(O)OCCO", "reaction_enthalpy_kcal_per_mol": 8.3, "gibbs_energy_of_reaction_kcal_per_mol": 7.0}
{"reaction": "NC(=O)CNC(=O)OCCO + chlorine, ClCl -> NC(=O)CNC(=O)OCC(O)Cl + hydrogen chloride, Cl", "reaction_enthalpy_kcal_per_mol": -33.5, "gibbs_energy_of_reaction_kcal_per_mol": -32.1}
{"reaction": "NC(=O)CNC(=O)OCCO -> NC(=O)CNC(=O)OCC=O + hydrogen, [H][H]", "reaction_enthalpy_kcal_per_mol": 19.4, "gibbs_energy_of_reaction_kcal_per_mol": 11.8}
{"reaction": "NC(=O)CNC(=O)OCCO + methane, C -> acetamide, CC(N)=O + CNC(=O)OCCO", "reaction_enthalpy_kcal_per_mol": 4.7, "gibbs_energy_of_reaction_kcal_per_mol": 1.0}
{"reaction": "Nc1nc(-c2ccccc2)c[nH]1 + chlorine, ClCl -> Nc1nc(-c2cccc(Cl)c2)c[nH]1 + hydrogen chloride, Cl", "reaction_enthalpy_kcal_per_mol": -30.0, "gibbs_energy_of_reaction_kcal_per_mol": -29.4}
{"reaction": "Nc1nc(-c2ccccc2)c[nH]1 + nitric acid, O[N+](=O)[O-] -> Nc1nc(-c2ccc([N+](=O)[O-])cc2)c[nH]1 + water, O", "reaction_enthalpy_kcal_per_mol": -32.0, "gibbs_energy_of_reaction_kcal_per_mol": -30.7}
{"reaction": "Nc1nc(-c2ccccc2)c[nH]1 + nitric acid, O[N+](=O)[O-] -> Nc1nc(-c2ccccc2)c([N+](=O)[O-])[nH]1 + water, O", "reaction_enthalpy_kcal_per_mol": -28.5, "gibbs_energy_of_reaction_kcal_per_mol": -26.7}
{"reaction": "Nc1nc(-c2ccccc2)c[nH]1 + chlorine, ClCl -> Nc1nc(-c2ccc(Cl)cc2)c[nH]1 + hydrogen chloride, Cl", "reaction_enthalpy_kcal_per_mol": -29.8, "gibbs_energy_of_reaction_kcal_per_mol": -29.4}